**Tautomeric equilibria (calculated, isolated molecules, 298.15 K, machine-learned potential, ±0.5 kcal/mol)**

| tautomer A | tautomer B | ΔH (A to B) (kcal/mol) | ΔG (A to B) (kcal/mol) |
| --- | --- | --- | --- |
| CC(=O)NC(=O)C(=O)C1CCC1 | CC(=O)N=C(O)C(O)=C1CCC1 | 13.3 | 13.5 |
| CC(=O)NC(=O)C(=O)C1CCC1 | CC(O)=NC(O)C(=O)C1C=CC1 | 33.2 | 33.6 |
| CC(=O)NC(=O)C(=O)C1CCC1 | CC(=O)NC(O)C(=O)C1=CCC1 | 19.0 | 18.6 |
| CC(=O)NC(=O)C(=O)C1CCC1 | C=C(O)NC(O)C(O)=C1C=CC1 | 58.1 | 58.2 |
| Oc1cc2ccccc2[nH]1 | OC1=Nc2ccccc2C1 | -2.1 | -1.6 |
| Oc1cc2ccccc2[nH]1 | O=C1Cc2ccccc2N1 | -13.3 | -13.1 |
| CCc1cccc(NC(=O)CCO)c1 | CCc1cccc(N=C(O)CCO)c1 | 10.4 | 10.6 |
| CCc1cccc(NC(=O)CCO)c1 | CCc1cccc(NC(O)=CCO)c1 | 23.6 | 23.7 |
| Nc1ncc(Br)nn1 | N=c1nnc(Br)c[nH]1 | 22.6 | 22.5 |
| Nc1ncc(Br)nn1 | N=c1ncc(Br)n[nH]1 | 11.6 | 11.5 |
| CC(=O)OC1COC(C(N)=O)C1 | CC(=O)OC1COC(=C(N)O)C1 | 26.1 | 25.2 |
| CC(=O)OC1COC(C(N)=O)C1 | CC(=O)OC1COC(C(=N)O)C1 | 13.5 | 12.9 |
| CC(=O)OC1COC(C(N)=O)C1 | C=C(O)OC1COC(=C(N)O)C1 | 53.0 | 52.7 |
| CC(=O)OC1COC(C(N)=O)C1 | C=C(O)OC1COC(C(=N)O)C1 | 40.9 | 40.9 |
| Sc1ccc2c(Cc3ccccc3)c[nH]c2c1 | SC1=CC=C2C(Cc3ccccc3)=CN=C2C1 | 31.4 | 30.8 |
| Sc1ccc2c(Cc3ccccc3)c[nH]c2c1 | SC1=CC2=NC=C(Cc3ccccc3)C2C=C1 | 37.1 | 37.6 |
| Sc1ccc2c(Cc3ccccc3)c[nH]c2c1 | SC1=CC2=NC=C(Cc3ccccc3)C2=CC1 | 29.4 | 29.7 |
| Sc1ccc2c(Cc3ccccc3)c[nH]c2c1 | S=C1CC=C2C(Cc3ccccc3)=CN=C2C1 | 37.1 | 37.6 |